Computed positions (Å), relaxed molecules. Atoms in no particular order

| atom | x (Å) | y (Å) | z (Å) |
| --- | --- | --- | --- |
| N1 | -1.948 | 2.185 | 2.266 |
| H2 | -2.948 | 2.181 | 2.059 |
| C3 | -1.291 | 0.056 | -0.652 |
| C4 | 2.185 | -0.958 | -1.626 |
| C5 | 1.998 | -1.295 | 0.613 |
| H6 | 2.806 | -1.014 | -2.511 |
| H7 | 0.474 | -0.207 | -2.678 |
| C8 | -1.918 | 0.868 | 0.215 |
| C9 | 0.097 | -0.423 | -0.566 |
| H10 | 0.118 | -0.859 | 1.548 |
| N11 | 2.755 | -1.350 | -0.483 |
| C12 | 0.682 | -0.848 | 0.627 |
| C13 | -1.314 | 1.516 | 1.380 |
| C14 | 0.877 | -0.505 | -1.720 |
| H15 | -0.235 | 1.448 | 1.489 |
| H16 | 2.464 | -1.630 | 1.530 |
| H17 | -1.844 | -0.279 | -1.522 |
| H18 | -2.957 | 1.114 | 0.030 |

Bonds of each atom but hydrogen, with their lengths:
N1: H2 1.021, C13 1.278
C3: C8 1.343, C9 1.471, H17 1.084
C4: H6 1.083, N11 1.336, C14 1.387
C5: N11 1.333, C12 1.390, H16 1.082
C8: C3 1.343, C13 1.464, H18 1.084
C9: C3 1.471, C12 1.395, C14 1.395
N11: C4 1.336, C5 1.333
C12: C5 1.390, C9 1.395, H10 1.080
C13: N1 1.278, C8 1.464, H15 1.087
C14: C4 1.387, H7 1.081, C9 1.395

Double bonds: N1=C13, C3=C8
Aromatic bonds: C4:N11, C4:C14, C5:N11, C5:C12, C9:C12, C9:C14

C8=C3 Z: C13 and C9 on the same side

SMILES: N=C/C=C\c1ccncc1

Atoms in the order of the SMILES: N1, C13, C8, C3, C9, C14, C4, N11, C5, C12


| atom | x (Å) | y (Å) | z (Å) |
| --- | --- | --- | --- |
| C1 | -0.300 | 2.788 | -0.107 |
| H2 | 1.708 | -1.998 | -0.873 |
| C3 | -1.168 | 3.433 | -0.984 |
| C4 | -0.087 | -3.711 | 0.233 |
| H5 | -1.494 | -0.366 | -0.381 |
| H6 | 2.025 | 0.382 | -0.544 |
| H7 | 0.467 | 3.356 | 0.405 |
| H8 | -2.833 | 3.208 | -2.321 |
| C9 | -2.156 | 2.711 | -1.640 |
| C10 | -1.400 | 0.700 | -0.540 |
| O11 | -0.878 | -2.607 | -0.219 |
| H12 | -0.592 | -4.386 | 0.911 |
| C13 | 0.567 | 0.724 | 1.045 |
| H14 | 1.110 | 1.476 | 1.621 |
| H15 | -3.036 | 0.771 | -1.919 |
| H16 | 0.525 | -4.172 | -0.532 |
| C17 | -0.404 | 1.418 | 0.124 |
| C18 | 0.228 | -2.348 | 0.657 |
| H19 | 0.023 | 0.113 | 1.768 |
| H20 | -0.075 | -2.062 | 1.659 |
| C21 | 1.377 | -1.611 | 0.082 |
| C22 | 1.564 | -0.128 | 0.292 |
| H23 | -1.073 | 4.498 | -1.149 |
| C24 | -2.268 | 1.342 | -1.414 |
| H25 | 3.476 | -1.199 | 0.729 |
| H26 | 2.254 | -1.231 | 2.079 |
| C27 | 2.442 | -1.101 | 1.021 |

Bonds of each atom but hydrogen, with their lengths:
C1: C3 1.392, H7 1.083, C17 1.393
C3: C1 1.392, C9 1.388, H23 1.082
C4: O11 1.431, H12 1.082, H16 1.083, C18 1.462
C9: C3 1.388, H8 1.081, C24 1.392
C10: H5 1.082, C17 1.396, C24 1.389
O11: C4 1.431, C18 1.434
C13: H14 1.092, C17 1.508, H19 1.092, C22 1.512
C17: C1 1.393, C10 1.396, C13 1.508
C18: C4 1.462, O11 1.434, H20 1.085, C21 1.481
C21: H2 1.082, C18 1.481, C22 1.509, C27 1.509
C22: H6 1.082, C13 1.512, C21 1.509, C27 1.500
C24: C9 1.392, C10 1.389, H15 1.082
C27: C21 1.509, C22 1.500, H25 1.079, H26 1.082

Aromatic bonds: C1:C3, C1:C17, C3:C9, C9:C24, C10:C17, C10:C24

SMILES: c1ccc(C[C@H]2C[C@H]2[C@@H]2CO2)cc1

Atoms in the order of the SMILES: C9, C24, C10, C17, C13, C22, C27, C21, C18, C4, O11, C1, C3